**Conformers, computed (gas phase, atoms numbered as in the SMILES, hydrogens last, ±0.1 kcal/mol)**

CSc1c(N[C@H](c2nnns2)N(C)C)n[nH]c1S(N)(=O)=O

| conformer | shape | energy above the lowest (kcal/mol) |
| --- | --- | --- |
| 1 | C1-S2-C3-C4 -81°; C3-C4-N5-C6 150°; C4-N5-C6-C7 -118°; N5-C6-C7-N8 17°; N5-C6-N12-C13 -71° | 0.00 |
| 2 | C1-S2-C3-C4 68°; C3-C4-N5-C6 165°; C4-N5-C6-C7 -130°; N5-C6-C7-N8 12°; N5-C6-N12-C13 -71° | 0.32 |
| 3 | C1-S2-C3-C4 -67°; C3-C4-N5-C6 -171°; C4-N5-C6-C7 -76°; N5-C6-C7-N8 163°; N5-C6-N12-C13 -161° | 1.46 |
| 4 | C1-S2-C3-C4 -94°; C3-C4-N5-C6 -47°; C4-N5-C6-C7 -89°; N5-C6-C7-N8 18°; N5-C6-N12-C13 53° | 1.60 |
| 5 | C1-S2-C3-C4 -94°; C3-C4-N5-C6 -162°; C4-N5-C6-C7 -77°; N5-C6-C7-N8 161°; N5-C6-N12-C13 -162° | 3.59 |

C=C(C)C[C@H](Cl)CCO

| conformer | shape | energy above the lowest (kcal/mol) |
| --- | --- | --- |
| 1 | C1-C2-C4-C5 -123°; C2-C4-C5-Cl6 -176°; C4-C5-C7-C8 -172°; C5-C7-C8-O9 63°; C7-C8-O9-H22 -172° | 0.00 |
| 2 | C1-C2-C4-C5 126°; C2-C4-C5-Cl6 -58°; C4-C5-C7-C8 -175°; C5-C7-C8-O9 62°; C7-C8-O9-H22 -171° | 0.38 |
| 3 | C1-C2-C4-C5 -114°; C2-C4-C5-Cl6 -172°; C4-C5-C7-C8 -177°; C5-C7-C8-O9 -83°; C7-C8-O9-H22 56° | 1.19 |
| 4 | C1-C2-C4-C5 126°; C2-C4-C5-Cl6 -58°; C4-C5-C7-C8 -172°; C5-C7-C8-O9 61°; C7-C8-O9-H22 72° | 1.21 |
| 5 | C1-C2-C4-C5 -118°; C2-C4-C5-Cl6 -175°; C4-C5-C7-C8 -176°; C5-C7-C8-O9 173°; C7-C8-O9-H22 171° | 1.58 |

C=C[C@H]1C[C@H]2NCC[C@@H]2C[C@H]1/C=C/c1nc(CC)n[nH]1

| conformer | shape | energy above the lowest (kcal/mol) |
| --- | --- | --- |
| 1 | C1-C2-C3-C4 120°; C10-C11-C12-C13 -117°; C12-C13-C14-N15 1°; N15-C16-C17-C18 -174°; C2 on C3 equatorial; N6 on C5 equatorial; C8 on C9 equatorial; C12 on C11 axial | 0.00 |
| 2 | C1-C2-C3-C4 -1°; C10-C11-C12-C13 -111°; C12-C13-C14-N15 -2°; N15-C16-C17-C18 -63°; C2 on C3 equatorial; N6 on C5 equatorial; C8 on C9 equatorial; C12 on C11 axial | 0.09 |
| 3 | C1-C2-C3-C4 -1°; C10-C11-C12-C13 -111°; C12-C13-C14-N15 176°; N15-C16-C17-C18 -65°; C2 on C3 equatorial; N6 on C5 equatorial; C8 on C9 equatorial; C12 on C11 axial | 0.40 |
| 4 | C1-C2-C3-C4 -3°; C10-C11-C12-C13 -14°; C12-C13-C14-N15 170°; N15-C16-C17-C18 61°; C2 on C3 equatorial; N6 on C5 equatorial; C8 on C9 equatorial; C12 on C11 axial | 0.49 |

C=C[C@H]1C[C@H]2NCC[C@@H]2C[C@H]1/C=C\c1nc(CC)n[nH]1

| conformer | shape | energy above the lowest (kcal/mol) |
| --- | --- | --- |
| 1 | C1-C2-C3-C4 -1°; C10-C11-C12-C13 -82°; C12-C13-C14-N15 3°; N15-C16-C17-C18 -63°; C2 on C3 equatorial; N6 on C5 equatorial; C8 on C9 equatorial; C12 on C11 axial | 0.00 |
| 2 | C1-C2-C3-C4 121°; C10-C11-C12-C13 -127°; C12-C13-C14-N15 148°; N15-C16-C17-C18 60°; C2 on C3 equatorial; N6 on C5 equatorial; C8 on C9 equatorial; C12 on C11 axial | 0.08 |
| 3 | C1-C2-C3-C4 -2°; C10-C11-C12-C13 -83°; C12-C13-C14-N15 8°; N15-C16-C17-C18 -60°; C2 on C3 equatorial; N6 on C5 equatorial; C8 on C9 equatorial; C12 on C11 axial | 0.28 |
| 4 | C1-C2-C3-C4 -141°; C10-C11-C12-C13 -82°; C12-C13-C14-N15 5°; N15-C16-C17-C18 -59°; C2 on C3 equatorial; N6 on C5 equatorial; C8 on C9 equatorial; C12 on C11 axial | 0.98 |
| 5 | C1-C2-C3-C4 -139°; C10-C11-C12-C13 -80°; C12-C13-C14-N15 1°; N15-C16-C17-C18 -65°; C2 on C3 equatorial; N6 on C5 equatorial; C8 on C9 equatorial; C12 on C11 axial | 0.99 |

C=C[C@H]1C[C@H]2NCC[C@@H]2C[C@@H]1/C=C/c1nc(CC)n[nH]1

| conformer | shape | energy above the lowest (kcal/mol) |
| --- | --- | --- |
| 1 | C1-C2-C3-C4 115°; C10-C11-C12-C13 118°; C12-C13-C14-N15 3°; N15-C16-C17-C18 64°; C2 on C3 equatorial; N6 on C5 equatorial; C8 on C9 equatorial; C12 on C11 equatorial | 0.00 |
| 2 | C1-C2-C3-C4 118°; C10-C11-C12-C13 -4°; C12-C13-C14-N15 -176°; N15-C16-C17-C18 64°; C2 on C3 equatorial; N6 on C5 equatorial; C8 on C9 equatorial; C12 on C11 equatorial | 0.51 |
| 3 | C1-C2-C3-C4 117°; C10-C11-C12-C13 -5°; C12-C13-C14-N15 -2°; N15-C16-C17-C18 -61°; C2 on C3 equatorial; N6 on C5 equatorial; C8 on C9 equatorial; C12 on C11 equatorial | 0.51 |
| 4 | C1-C2-C3-C4 114°; C10-C11-C12-C13 113°; C12-C13-C14-N15 179°; N15-C16-C17-C18 -61°; C2 on C3 equatorial; N6 on C5 equatorial; C8 on C9 equatorial; C12 on C11 equatorial | 0.53 |
| 5 | C1-C2-C3-C4 112°; C10-C11-C12-C13 110°; C12-C13-C14-N15 166°; N15-C16-C17-C18 -64°; C2 on C3 equatorial; N6 on C5 equatorial; C8 on C9 equatorial; C12 on C11 equatorial | 0.74 |

C(=C/c1ccc2nnccc2c1)/c1ccccc1

| conformer | shape | energy above the lowest (kcal/mol) |
| --- | --- | --- |
| 1 | C1-C2-C3-C4 -38°; C2-C1-C13-C14 144° | 0.00 |
| 2 | C1-C2-C3-C4 143°; C2-C1-C13-C14 140° | 0.17 |
| 3 | C1-C2-C3-C4 141°; C2-C1-C13-C14 -44° | 0.18 |
| 4 | C1-C2-C3-C4 142°; C2-C1-C13-C14 144° | 0.20 |